## Enthalpies of isomers, computed (isolated molecules, 298.15 K)

### C8H15NO2 (±0.9 kJ/mol)

isomer,ΔH relative to the lowest isomer listed (kJ/mol)
CC(C)(C)[C@H]1C[C@@H](N)OC1=O,0
CC(C)(C)[C@H]1C[C@H](N)OC1=O,4

### C4H7FS (±0.7 kJ/mol)

isomer,ΔH relative to the lowest isomer listed (kJ/mol)
CS[C@H]1C[C@@H]1F,0
CS[C@H]1C[C@H]1F,6

### C20H30N2O (±1.4 kJ/mol)

isomer,ΔH relative to the lowest isomer listed (kJ/mol)
CO[C@H]1CC[C@@H]2CCC[C@H](N(C)c3cccnc3)[C@]23CCC[C@H]13,0
CO[C@H]1CC[C@H]2CCC[C@@H](N(C)c3cccnc3)[C@]23CCC[C@H]13,27
CO[C@H]1CC[C@H]2CCC[C@@H](N(C)c3cccnc3)[C@]23CCC[C@@H]13,55
CO[C@H]1CC[C@H]2CCC[C@@H](N(C)c3cccnc3)[C@@]23CCC[C@@H]13,3

### C13H11ClO (±1 kJ/mol)

isomer,ΔH relative to the lowest isomer listed (kJ/mol)
C#C/C=C/[C@H](OC=C)c1ccc(Cl)cc1,3
C#C/C=C\[C@H](OC=C)c1ccc(Cl)cc1,0